Calculated positions (Å), displacements from the relaxed shape (Å), forces (meV/Å, ±9) and work on the way back, half of force times distance (meV), distorted molecules. Atoms in the order of the SMILES, hydrogens last

CCC[C@H](O)OC(C)=O

atom x y z dx dy dz Fx Fy Fz work
C1 -0.027 -3.498 -0.169 0.000 0.000 0.000 5 31 -2 0
C2 0.708 -2.172 -0.037 0.000 0.000 0.000 18 11 -12 0
C3 -0.253 -0.993 -0.015 0.000 0.000 0.000 -37 -11 -8 0
C4 0.462 0.328 0.060 0.000 0.000 0.000 13 20 -30 0
O5 1.147 0.417 1.259 0.000 0.000 0.000 8 -1 20 0
O6 -0.556 1.355 -0.030 0.000 0.000 0.000 -1 -13 -19 0
C7 -0.083 2.608 -0.065 0.000 0.000 0.000 -154 -58 202 0
C8 -1.187 3.614 -0.172 0.000 0.000 0.000 -1915 -178 2855 0
O9 1.096 2.874 -0.005 0.000 0.000 0.000 1 49 -25 0
H10 -0.720 -3.640 0.659 0.000 0.000 0.000 -7 -4 10 0
H11 0.668 -4.335 -0.172 0.000 0.000 0.000 12 -24 -1 0
H12 -0.601 -3.534 -1.094 0.000 0.000 0.000 -11 -6 -6 0
H13 1.408 -2.054 -0.870 0.000 0.000 0.000 -13 -6 10 0
H14 1.304 -2.161 0.875 0.000 0.000 0.000 6 -3 2 0
H15 -0.920 -1.063 0.846 0.000 0.000 0.000 -1 0 0 0
H16 -0.875 -0.994 -0.913 0.000 0.000 0.000 14 9 11 0
H17 1.133 0.482 -0.787 0.000 0.000 0.000 4 -2 -1 0
H18 1.684 1.216 1.207 0.000 0.000 0.000 -3 -3 2 0
H19 -1.819 3.383 -1.025 0.000 0.000 0.000 -139 -22 134 0
H20 -0.762 4.606 -0.270 0.000 0.000 0.000 -87 25 155 0
H21 -1.928 3.550 0.900 -0.123 -0.011 0.178 2287 187 -3295 435

Sum of the work: 435 meV. Energy above the relaxed shape: 534 meV

O=C(NF)Nc1ccc(F)cc1

atom x y z dx dy dz Fx Fy Fz work
O1 -2.452 -0.969 1.036 -0.020 0.030 0.075 3919 2597 -785 30
C2 -1.854 0.161 1.169 0.190 0.031 0.010 -16085 -7740 5832 1619
N3 -3.058 1.045 2.101 -0.139 0.035 0.241 2468 -365 -10877 1489
F4 -2.323 2.120 2.237 -0.111 0.025 -0.198 1378 4596 3409 357
N5 -0.939 0.819 0.814 -0.033 0.107 0.088 8957 1597 -4975 281
C6 0.028 -0.027 -0.142 -0.075 -0.154 -0.076 3388 15897 5077 1544
C7 0.045 -1.129 -0.671 0.016 0.046 -0.114 -6834 -4701 1968 275
C8 0.975 -1.680 -1.289 -0.094 -0.006 0.046 12982 -4706 -10405 835
C9 2.229 -0.857 -1.760 0.071 0.014 -0.151 -4703 1603 4923 527
F10 3.325 -1.351 -2.298 0.165 0.009 0.061 -482 67 -126 43
C11 2.233 0.621 -1.052 -0.018 0.197 0.081 4928 -7098 -5790 978
C12 1.224 0.947 -0.346 0.010 0.029 0.012 -5240 -3634 822 74
H13 -3.290 0.458 2.757 0.016 -0.054 0.102 -338 -3112 6383 -407
H14 -0.708 1.743 1.226 0.048 0.083 0.201 -121 -1153 -737 125
H15 -0.632 -1.821 -0.340 0.196 -0.034 -0.005 -2600 -1420 508 232
H16 0.974 -2.794 -1.882 -0.059 -0.115 -0.155 -368 3143 2254 345
H17 3.197 1.064 -1.282 0.081 0.038 0.084 -485 833 420 -14
H18 1.322 1.887 -0.032 0.053 -0.042 -0.057 -763 3597 2095 155

Sum of the work: 8488 meV. Energy above the relaxed shape: 9170 meV

C[C@H](F)CC#N

atom x y z dx dy dz Fx Fy Fz work
C1 -0.454 -1.061 0.788 0.053 0.024 0.040 -3694 -53 230 94
C2 -0.798 -0.039 -0.236 -0.075 -0.063 0.012 2926 3980 1044 229
F3 -1.454 -0.434 -1.320 -0.029 0.044 0.018 -986 -1115 -840 18
C4 0.593 0.577 -0.770 0.022 -0.027 0.038 -2111 -1126 -3906 82
C5 1.317 1.223 0.217 -0.026 -0.053 -0.016 2031 1463 2920 89
N6 1.895 1.745 1.086 -0.031 -0.050 0.000 -583 -469 -861 -21
H7 -1.457 -1.497 1.089 0.007 -0.026 0.000 1245 377 234 1
H8 0.012 -1.815 0.250 -0.045 0.080 -0.038 1514 -1612 -378 91
H9 0.064 -0.618 1.629 0.018 0.095 0.020 163 -228 -76 10
H10 -1.295 0.856 0.217 0.035 0.033 0.039 -132 -861 -314 23
H11 1.182 -0.287 -1.250 0.011 -0.091 -0.009 -754 1392 629 70
H12 0.354 1.386 -1.591 0.018 0.069 0.005 380 -1744 1318 53

Sum of the work: 739 meV. Energy above the relaxed shape: 752 meV